Reaction enthalpies from bond strengths, computed (isolated molecules, 298.15 K, bond dissociation enthalpies in kJ/mol, ±3 kJ/mol):

CC(=O)Oc1cc2cccc(CO)c2[nH]1 + O (water) → OCO + CC(=O)Oc1cc2ccccc2[nH]1
Broken: C-C in CC(=O)Oc1cc2cccc(CO)c2[nH]1 428.9, O-H in O (water) 496.4
Formed: C-O in OCO 412.8, C-H in CC(=O)Oc1cc2ccccc2[nH]1 475.7
ΔH = 925.3 - 888.5 = 36.8 kJ/mol

CC(=O)Oc1cc2cccc(O)c2[nH]1 + ClCl (chlorine) → CC(=O)OCl + Oc1cccc2cc(Cl)[nH]c12
Broken: O-C in CC(=O)Oc1cc2cccc(O)c2[nH]1 443.8, Cl-Cl in ClCl (chlorine) 242.0
Formed: O-Cl in CC(=O)OCl 196.7, C-Cl in Oc1cccc2cc(Cl)[nH]c12 424.9
ΔH = 685.8 - 621.6 = 64.2 kJ/mol